# Tautomers, calculated (isolated molecules, 298.15 K, from a machine-learned potential, ±0.4 kcal/mol)

tautomer A   tautomer B   ΔH (A to B) (kcal/mol)  ΔG (A to B) (kcal/mol)
C=C(O)ONCOC  COCNOC(C)=O  -27.3                   -27.7